Computed interaction energies (isolated molecules, molecules kept rigid in the shapes that they have in contact, zero with the same shapes far apart, ±0.4 kJ/mol)

ammonia, N and dimethyl ether, COC, H···O:

distance (Å): energy (kJ/mol)
1.75: -4
1.95: -13
2.15: -15
2.35: -14
2.55: -12
2.85: -9
3.15: -6
3.65: -4
4.15: -2
5.15: -1
6.15: 0
8.15: 0

methanol, CO and acrolein, C=CC=O, H···O:

1.55: -6
1.75: -22
1.95: -25
2.15: -24
2.35: -20
2.65: -15
2.95: -11
3.45: -7
3.95: -4
4.95: -2
5.95: -1
7.95: 0

C/N=C/[SiH3] and hydrogen sulfide, S, N···S:

3.14: -8
3.34: -15
3.54: -17
3.74: -16
3.94: -14
4.24: -11
4.54: -8
5.04: -5
5.54: -3
6.54: -1
7.54: -1
9.54: 0

N-methylacetamide, CNC(C)=O and tetrahydrofuran, C1CCOC1, H···O:

1.53: -12
1.73: -28
1.93: -32
2.13: -30
2.33: -26
2.63: -20
2.93: -15
3.43: -10
3.93: -6
4.93: -3
5.93: -2
7.93: -1

CCN1CC1 and ethylene oxide, C1CO1, N···C:

2.86: -8
3.06: -18
3.26: -21
3.46: -20
3.66: -17
3.96: -13
4.26: -9
4.76: -6
5.26: -3
6.26: -1
7.26: -1
9.26: 0

fluoride, [F-] and dimethyl ether, COC, F···H:

1.56: -50
1.76: -64
1.96: -68
2.16: -66
2.36: -61
2.66: -52
2.96: -44
3.46: -32
3.96: -24
4.96: -14
5.96: -9
7.96: -4